## Calculated bond lengths and angles (gas phase, atoms numbered as in the SMILES, hydrogens last)

### C[Si](C)(C)[C@H]1NC[C@H](Br)[C@H]2CCC[C@@]12/C=N/O

| bond | length (Å) |
| --- | --- |
| C1-Si2 | 1.868 |
| Si2-C3 | 1.872 |
| Si2-C4 | 1.865 |
| Si2-C5 | 1.907 |
| C5-N6 | 1.464 |
| N6-C7 | 1.455 |
| C7-C8 | 1.517 |
| C8-Br9 | 1.961 |
| C8-C10 | 1.520 |
| C10-C11 | 1.529 |
| C11-C12 | 1.543 |
| C12-C13 | 1.544 |
| C13-C14 | 1.535 |
| C14-C15 | 1.500 |
| C15=N16 | 1.272 |
| N16-O17 | 1.405 |
| C14-C5 | 1.547 |
| C14-C10 | 1.561 |
| C1-H18 | 1.090 |
| C1-H19 | 1.092 |
| C1-H20 | 1.091 |
| C3-H21 | 1.092 |
| C3-H22 | 1.090 |
| C3-H23 | 1.091 |
| C4-H24 | 1.090 |
| C4-H25 | 1.091 |
| C4-H26 | 1.091 |
| C5-H27 | 1.100 |
| N6-H28 | 1.013 |
| C7-H29 | 1.089 |
| C7-H30 | 1.092 |
| C8-H31 | 1.090 |
| C10-H32 | 1.093 |
| C11-H33 | 1.089 |
| C11-H34 | 1.089 |
| C12-H35 | 1.088 |
| C12-H36 | 1.089 |
| C13-H37 | 1.088 |
| C13-H38 | 1.092 |
| C15-H39 | 1.091 |
| O17-H40 | 0.960 |

| angle | value (degrees) |
| --- | --- |
| C1-Si2-C3 | 109.0 |
| C1-Si2-C4 | 109.7 |
| C1-Si2-C5 | 112.5 |
| C3-Si2-C4 | 109.3 |
| C3-Si2-C5 | 109.9 |
| C4-Si2-C5 | 106.3 |
| Si2-C5-N6 | 106.6 |
| Si2-C5-C14 | 118.7 |
| N6-C5-C14 | 113.9 |
| C5-N6-C7 | 113.2 |
| N6-C7-C8 | 111.1 |
| C7-C8-Br9 | 108.9 |
| C7-C8-C10 | 112.5 |
| Br9-C8-C10 | 109.9 |

### CCC[C@H](C)OC(=O)CC(F)F

| bond | length (Å) |
| --- | --- |
| C1-C2 | 1.523 |
| C2-C3 | 1.525 |
| C3-C4 | 1.514 |
| C4-C5 | 1.512 |
| C4-O6 | 1.453 |
| O6-C7 | 1.333 |
| C7=O8 | 1.206 |
| C7-C9 | 1.508 |
| C9-C10 | 1.505 |
| C10-F11 | 1.360 |
| C10-F12 | 1.358 |
| C1-H13 | 1.090 |
| C1-H14 | 1.089 |
| C1-H15 | 1.091 |
| C2-H16 | 1.091 |
| C2-H17 | 1.091 |
| C3-H18 | 1.093 |
| C3-H19 | 1.092 |
| C4-H20 | 1.088 |
| C5-H21 | 1.089 |
| C5-H22 | 1.089 |
| C5-H23 | 1.088 |
| C9-H24 | 1.086 |
| C9-H25 | 1.090 |
| C10-H26 | 1.087 |

| angle | value (degrees) |
| --- | --- |
| C1-C2-C3 | 113.7 |
| C2-C3-C4 | 114.3 |
| C3-C4-C5 | 113.3 |
| C3-C4-O6 | 106.3 |
| C5-C4-O6 | 108.9 |
| C4-O6-C7 | 116.3 |
| O6-C7-O8 | 125.1 |
| O6-C7-C9 | 111.6 |
| O8-C7-C9 | 123.3 |
| C7-C9-C10 | 110.3 |
| C9-C10-F11 | 109.4 |
| C9-C10-F12 | 109.5 |
| F11-C10-F12 | 107.1 |

### Fc1ncccc1C1CC1

| bond | length (Å) |
| --- | --- |
| F1-C2 | 1.337 |
| C2:N3 | 1.304 |
| N3:C4 | 1.342 |
| C4:C5 | 1.382 |
| C5:C6 | 1.395 |
| C6:C7 | 1.386 |
| C7-C8 | 1.483 |
| C8-C9 | 1.507 |
| C9-C10 | 1.502 |
| C7:C2 | 1.400 |
| C10-C8 | 1.500 |
| C4-H11 | 1.081 |
| C5-H12 | 1.079 |
| C6-H13 | 1.081 |
| C8-H14 | 1.081 |
| C9-H15 | 1.079 |
| C9-H16 | 1.079 |
| C10-H17 | 1.079 |
| C10-H18 | 1.079 |

| angle | value (degrees) |
| --- | --- |
| F1-C2-N3 | 115.8 |
| F1-C2-C7 | 117.2 |
| N3-C2-C7 | 127.0 |
| C2-N3-C4 | 116.5 |
| N3-C4-C5 | 122.9 |
| C4-C5-C6 | 118.5 |
| C5-C6-C7 | 120.0 |
| C6-C7-C8 | 124.8 |
| C6-C7-C2 | 115.0 |
| C8-C7-C2 | 120.2 |
| C7-C8-C9 | 119.5 |
| C7-C8-C10 | 121.2 |
| C9-C8-C10 | 59.9 |
| C8-C9-C10 | 59.8 |

### CC/C=C\Oc1ccccc1

| bond | length (Å) |
| --- | --- |
| C1-C2 | 1.527 |
| C2-C3 | 1.495 |
| C3=C4 | 1.330 |
| C4-O5 | 1.374 |
| O5-C6 | 1.370 |
| C6:C7 | 1.390 |
| C7:C8 | 1.393 |
| C8:C9 | 1.388 |
| C9:C10 | 1.393 |
| C10:C11 | 1.387 |
| C11:C6 | 1.392 |
| C1-H12 | 1.089 |
| C1-H13 | 1.090 |
| C1-H14 | 1.089 |
| C2-H15 | 1.089 |
| C2-H16 | 1.092 |
| C3-H17 | 1.083 |
| C4-H18 | 1.083 |
| C7-H19 | 1.080 |
| C8-H20 | 1.081 |
| C9-H21 | 1.080 |
| C10-H22 | 1.081 |
| C11-H23 | 1.080 |

| angle | value (degrees) |
| --- | --- |
| C1-C2-C3 | 111.6 |
| C2-C3-C4 | 125.5 |
| C3-C4-O5 | 121.6 |
| C4-O5-C6 | 117.0 |
| O5-C6-C7 | 122.9 |
| O5-C6-C11 | 116.4 |
| C7-C6-C11 | 120.7 |
| C6-C7-C8 | 119.1 |
| C7-C8-C9 | 120.7 |
| C8-C9-C10 | 119.4 |
| C9-C10-C11 | 120.5 |
| C10-C11-C6 | 119.5 |

### C=C[C@H]1[C@H](C)COCS[C@H]1[C@](N)(CCC(=O)O)Nc1c[nH]cn1

| bond | length (Å) |
| --- | --- |
| C1=C2 | 1.334 |
| C2-C3 | 1.511 |
| C3-C4 | 1.545 |
| C4-C5 | 1.528 |
| C4-C6 | 1.534 |
| C6-O7 | 1.426 |
| O7-C8 | 1.389 |
| C8-S9 | 1.823 |
| S9-C10 | 1.825 |
| C10-C11 | 1.551 |
| C11-N12 | 1.474 |
| C11-C13 | 1.544 |
| C13-C14 | 1.536 |
| C14-C15 | 1.514 |
| C15=O16 | 1.204 |
| C15-O17 | 1.343 |
| C11-N18 | 1.459 |
| N18-C19 | 1.387 |
| C19:C20 | 1.374 |
| C20:N21 | 1.382 |
| N21:C22 | 1.346 |
| C22:N23 | 1.319 |
| C10-C3 | 1.544 |
| N23:C19 | 1.375 |
| C1-H24 | 1.081 |
| C1-H25 | 1.080 |
| C2-H26 | 1.084 |
| C3-H27 | 1.095 |
| C4-H28 | 1.090 |
| C5-H29 | 1.089 |
| C5-H30 | 1.089 |
| C5-H31 | 1.092 |
| C6-H32 | 1.088 |
| C6-H33 | 1.096 |
| C8-H34 | 1.087 |
| C8-H35 | 1.094 |
| C10-H36 | 1.086 |
| N12-H37 | 1.016 |
| N12-H38 | 1.015 |
| C13-H39 | 1.088 |
| C13-H40 | 1.088 |
| C14-H41 | 1.089 |
| C14-H42 | 1.088 |
| O17-H43 | 0.991 |
| N18-H44 | 1.007 |
| C20-H45 | 1.073 |
| N21-H46 | 1.002 |
| C22-H47 | 1.075 |

| angle | value (degrees) |
| --- | --- |
| C1-C2-C3 | 126.2 |
| C2-C3-C4 | 112.0 |
| C2-C3-C10 | 113.1 |
| C4-C3-C10 | 112.8 |
| C3-C4-C5 | 108.4 |
| C3-C4-C6 | 116.2 |
| C5-C4-C6 | 108.9 |
| C4-C6-O7 | 113.5 |
| C6-O7-C8 | 115.4 |
| O7-C8-S9 | 115.4 |
| C8-S9-C10 | 96.7 |
| S9-C10-C11 | 110.6 |
| S9-C10-C3 | 112.1 |
| C11-C10-C3 | 118.0 |

### O=C=C(CBr)c1ccc(Cl)cc1

| bond | length (Å) |
| --- | --- |
| O1=C2 | 1.159 |
| C2=C3 | 1.326 |
| C3-C4 | 1.484 |
| C4-Br5 | 1.973 |
| C3-C6 | 1.472 |
| C6:C7 | 1.400 |
| C7:C8 | 1.385 |
| C8:C9 | 1.390 |
| C9-Cl10 | 1.730 |
| C9:C11 | 1.385 |
| C11:C12 | 1.391 |
| C12:C6 | 1.396 |
| C4-H13 | 1.085 |
| C4-H14 | 1.083 |
| C7-H15 | 1.083 |
| C8-H16 | 1.080 |
| C11-H17 | 1.080 |
| C12-H18 | 1.080 |

| angle | value (degrees) |
| --- | --- |
| O1-C2-C3 | 179.2 |
| C2-C3-C4 | 116.7 |
| C2-C3-C6 | 120.1 |
| C4-C3-C6 | 123.2 |
| C3-C4-Br5 | 113.1 |
| C3-C6-C7 | 121.3 |
| C3-C6-C12 | 120.3 |
| C7-C6-C12 | 118.4 |
| C6-C7-C8 | 121.1 |
| C7-C8-C9 | 119.4 |
| C8-C9-Cl10 | 119.5 |
| C8-C9-C11 | 120.7 |
| Cl10-C9-C11 | 119.8 |
| C9-C11-C12 | 119.6 |